# Computed reaction thermochemistry (isolated molecules, 298.15 K, machine-learned potential, ±0.04 eV)

reaction	heat of reaction (eV)	Gibbs energy of reaction (eV)
COC(=O)CC(=O)c1cccc(CO)c1 + nitric acid (O[N+](=O)[O-]) → COC(=O)CC(=O)c1cccc(CO)c1[N+](=O)[O-] + water (O)	-0.997	-0.893
COC(=O)CC(=O)c1cccc(CO)c1 + water (O) → methanol (CO) + O=C(O)CC(=O)c1cccc(CO)c1	0.216	0.156
COC(=O)CC(=O)c1cccc(F)c1 + methane (C) → CCC(=O)c1cccc(F)c1 + methyl formate (COC=O)	0.297	0.192
COC(=O)CC(=O)c1cccc(F)c1 + hydroxylamine (NO) → COC(=O)CC(=NO)c1cccc(F)c1 + water (O)	-0.473	-0.400
COC(=O)CC(=O)c1cccc(N(C)C)c1 + hydrogen cyanide (C#N) → COC(=O)CC(O)(C#N)c1cccc(N(C)C)c1	-0.471	0.036
COC(=O)CC(=O)c1cccc(N(C)C)c1 + chlorine (ClCl) → COC(=O)CC(=O)c1cc(N(C)C)ccc1Cl + hydrogen chloride (Cl)	-1.098	-1.064
COC(=O)CC(=O)c1cccc(N)c1 + hydrogen ([H][H]) → COC(=O)CC(O)c1cccc(N)c1	-0.662	-0.253
COC(=O)CC(=O)c1cccc(N)c1 + nitric acid (O[N+](=O)[O-]) → COC(=O)CC(=O)c1ccc([N+](=O)[O-])c(N)c1 + water (O)	-1.341	-1.267